Deprotonation enthalpies of CC(C)N1CCC(O)CC1=O (computed, isolated molecules, 298.15 K, ±2 kJ/mol):

ion formed: atom | deprotonation enthalpy (kJ/mol)
CC(C)N1CCC(O)[CH-]C1=O: C | 1524.6
CC(C)N1CCC([O-])CC1=O: O | 1527.5